# Molecules heated until they break, 1.5 ps at each temperature, computed

| SMILES | first breaks at (K) | bonds broken | pieces |
| --- | --- | --- | --- |
| O=CC12C3C4(C=O)C1(C=O)C1(C=O)C2(C=O)C3(C=O)C41C=O | 4000 | 8 C–C and 4 C–H | C11H5O3, CHO, 3 CO and 2 H |
| CBC12CC(C3CC34CC4c3ccc(SSS)cc3)(C1)C2 | 3200 | S–H and S–S | C17H20BS and HS2 |
| Pc1ccc2c(c1)C1c3ccccc3C2c2ccc(P)cc21 | 4000 | P–H | C20H15P2 and H |
| O=C(c1ccc(C23CC4CC(CC(C4)C2)C3)cc1)C12CC([SiH2][SiH2]C34CC(C(=O)c5ccc(C67CC8CC(CC(C8)C6)C7)cc5)(C3)C4)(C1)C2 | 4000 | 6 C–C, C–H, C–Si, Si–H and Si–Si | C22H28OSi, C19H22OSi and C3H4 |

| SMILES | first breaks at (K) | bonds broken | pieces |
| --- | --- | --- | --- |
| FC(F)(F)C12C3C4(C(F)(F)F)C1C1(C(F)(F)F)C2(C(F)(F)F)C3(C(F)(F)F)C41C(F)(F)F | 4000 | 4 C–C and 2 C–F | C13H2F13, CF3 and 2 F |
| C=CC=Cc1ccc(C#CC(F)(F)[SiH2]C#N)c2cccc(C34CC(C(=O)NNBr)(C3)C4)c12 | 3200 | Br–N, 3 C–C, C–H, C–N and C–Si | C23H18F2NSi, H2N2, CO and Br |
| CONNSN=NC1C(C#Cc2ccccc2)C(C2CCCCC2)C1SSc1ccccc1 | 1800 | C–N and N–S | C24H25S2, CH5N2OS and N2 (nitrogen) |
| CC(C)(C)C(=O)NNCC1CC12CC2PC12CC(NNN)(C1)C2 | 3200 | 6 C–C, C–H, 2 C–N and N–N | C7H11NP, C4H9, C4H5, H3N2, H2N2 and CO |
| COC(=O)[SiH2]C12C3C4C5C3(NNPC(=O)OC)C1C5(PNO)C42 | 3200 | 4 C–C, 2 C–O, 2 C–P, C–Si, N–H, N–N, N–O and P–H | C9H11NOSi, PH2N, CH3, CO2 (carbon dioxide), H2O (water) and 3 other small pieces |
| CC(C)(C(=O)NC12CC3CC(CC(C3)C1)C2)N(C#N)c1ccc(C#N)cc1 | 4000 | 6 C–C, 3 C–N and C≡N | C5H8N, C8H4N2, C5H8, C2H3N, CH3 and CO (carbon monoxide) |
| C=CC1CC12CC2PC1CC1 | 4000 | 5 C–C, C–H, 2 C–P and P–H | C4H6, C3H3, CH3P, C2H2 and H |
| FOC12CC3CC(CC(F)(C3)C1)C2 | 3200 | C–C and F–O | C10H14FO and F |
| O=C(O[SiH3])C12C3C4C5C(C41C=CC14CC6CC(CC(C6)C1)C4)C2(OC(F)(F)OONO)C53[SiH2]/C=C/Cl | 1000 | O–H and O–O | C24H29ClF2O4Si2 and HNO2 |
| O=CC#CSSC1C(SSC#CC=O)C(SSC#CC=O)C1SSC#CC=O | 3200 | C–H, 2 C–S and 2 S–S | C4H4S2, 2 C3HOS2 and 2 C3HOS |
| FOOC12CC(C=C[SiH2]OO/N=N/S)(C1)C2 | 1800 | N–O and N–S | C7H10FO4Si, N2 and HS |
| NC12CC([SiH2][SiH]([SiH2]C34CC(N)(C3)C4)[Si]([SiH2]C34CC(N)(C3)C4)([SiH2]C34CC(N)(C3)C4)[SiH2]C34CC(N)(C3)C4)(C1)C2 | 2500 | 2 Si–H and Si–Si | C20H40N4Si6 and C5H11NSi |

SMILES                                                                                                                  first breaks at (K)  bonds broken                            pieces
CC(C)(NNC(NNC(C)(C)SF)(NNC(C)(C)SF)NNC(C)(C)SF)SF                                                                       2500                 2 C–S and 2 N–H                         C13H31F2N8S2, HSF and SF
Bc1ccc2c(OC)c(O)ccc2c1C(=O)Oc1ccc(C2CCCCC2)cc1                                                                          3200                 C–O                                     C23H22BO4 and CH3
CNC(=O)NC(=O)NNCONO                                                                                                     3200                 C–N, C–O and N–N                        C2H3N3O2, CH3N, H2NO2 and CH3
C1CCC(PNSC23CC(SNPC4CCCCC4)(C2)C3)CC1                                                                                   2500                 C–C, C–P, C–S and N–S                   C6H13NP, C6H11, C5H6S and PH2NS
ON[SiH]1O[SiH2]O[SiH](C2CC2)O1                                                                                          none up to 4000      none                                    C3H11NO4Si3
NSC1CC12CC2N=N[SiH2]c1ccc(P)cc1                                                                                         3200                 3 C–C, C–N and N–Si                     C6H8PSi, C2H5NS, C3H3 and N2
C#CC=CC12C3C4C5(NNOC)C3(SSC36CC7CC(CC(C7)C3)C6)C1C5(PC(=O)C(=O)NC#N)C42O/C=C/O                                          3200                 6 C–C, C–H, C–O, C–P, N–H, N–O and S–S  C10H15S, C12H8N2PS, C2H2N2O, C2H3O2, CH2O and 2 other small pieces
O=C([SiH](NNBr)[SiH2]C(F)(F)F)C(F)(F)[N+](=O)[O-]                                                                       1800                 Br–N and N–Si                           C3H3BrF5NO3Si2 and H2N2
BrC12CC(C3CC34CC4C34CC(Br)(C3)C4)(C1)C2                                                                                 4000                 Br–C, 9 C–C and C–H                     C8H9Br and C7H9Br
c1ccc(-c2ccc(NCN(CNc3ccc(-c4ccccc4)cc3)CNc3ccc(-c4ccccc4)cc3)cc2)cc1                                                    3200                 C–N                                     C27H26N3 and C12H10N
FC(F)(F)PC12C3C4C5C3C1C5(PC(F)(F)F)C42                                                                                  3200                 4 C–C and C–P                           C9H7F3P and CHF3P
CC(C)(/N=N/C(=O)CS)NO                                                                                                   2500                 C–C, 2 C–N and N–O                      C3H7N, CH3S, N2 (nitrogen), CO and HO
CC(C)(SC1CC1)c1cc2ccccc2cc1C(C)(C)SC1CC1                                                                                4000                 5 C–C, 4 C–H and 4 C–S                  C13H11S, C3H4, CH4 (methane), C2H3, C2H2 and 3 other small pieces
O=C(C#CB1N(CC23CC(F)(C2)C3)BNBN1C(=O)PC(=O)C12CC3CC(CC(C3)C1)C2)NC(=O)C(F)(F)F                                          4000                 8 C–C, 2 C–H, C–N and C–P               C10H14, C6H8B3N3OP, C3H4F, CHNO, CF3 and 3 other small pieces
O=C(OC12CC3CC(CC(C3)C1)C2)c1ccc2ccc(C(=O)OC34CC5CC(CC(C5)C3)C4)cc2c1                                                    4000                 6 C–C, 4 C–H and C–O                    C21H18O4, C8H12, C2H3, CH2 and H
O=C(NSc1ccc(-c2ccccc2)cc1)c1cc2ccc3c(C(=O)NSc4ccc(-c5ccccc5)cc4)cc(C(=O)NSc4ccc(-c5ccccc5)cc4)c4ccc(c1)c2c34            4000                 3 C–C, C–H, 2 C–N and N–S               2 C12H10NS, C16H7, C12H9S, CHNO and 2 CO
[SiH3][SiH](BO/C=C/S)OC12CC(c3ccc(C4CC4)cc3)(C1)C2                                                                      2500                 B–Si and Si–H                           C14H18OSi2 and C2H5BOS
CC(C)(C(F)(F)F)C12CC3CC(C1)CC(C(C)(C)C(F)(F)F)(C3)C2                                                                    4000                 5 C–C and 2 C–H                         C12H14F3, C4H6F3 and 2 CH3
c1ccc(-c2cc(-c3ccccc3)c3c(-c4ccccc4)cccc3c2)cc1                                                                         none up to 4000      none                                    C28H20
O=C(O)OON=NC12C3(N=NOOC(=O)O)C4(N=NOOC(=O)O)C1(N=NOOC(=O)O)C1(N=NOOC(=O)O)C2(N=NOOC(=O)O)C3(N=NOOC(=O)O)C41N=NOOC(=O)O  1000                 2 O–O                                   C15H7N16O29 and CHO3